**Enthalpies of isomers (computed, gas phase, 298.15 K)**

C7H12F2S (±1.9 kJ/mol)

isomer	ΔH relative to the lowest isomer listed (kJ/mol)
FC(F)CSCC1CCC1	90.1
CS[C@H]1CC[C@@H](C(F)F)C1	0.0

C12H8F4O2 (±1.2 kJ/mol)

isomer	ΔH relative to the lowest isomer listed (kJ/mol)
C=C/C=C(\C(=O)OC(F)(F)F)c1ccc(F)cc1	8.0
C=C/C=C(/C(=O)OC(F)(F)F)c1ccc(F)cc1	0.0

C7H10BrF3 (±2 kJ/mol)

isomer	ΔH relative to the lowest isomer listed (kJ/mol)
C=C(C)CC[C@H](Br)C(F)(F)F	94.3
FC(F)(F)[C@H]1CCC[C@H](Br)C1	0.0

C7H12N2O3 (±0.9 kJ/mol)

isomer	ΔH relative to the lowest isomer listed (kJ/mol)
NC(=O)[C@H]1CCC[C@@H](C(=O)O)N1	0.9
NC(=O)[C@H]1CCC[C@H](C(=O)O)N1	0.0